Computed bond dissociation enthalpies (gas phase, 298.15 K, some bonds left out, machine-learned potential, ±0.5 kcal/mol)

COC=CC(=O)OC

bond: radicals formed | bond dissociation enthalpy (kcal/mol)
C-O: [CH3] + COC(=O)C=C[O] | 66.4
C-O: C[O] + [CH]=CC(=O)OC | 104.8
C-C: [CH]=COC + CO[C]=O | 109.2
C-O: COC=C[C]=O + C[O] | 98.7
C-O: COC=CC([O])=O + [CH3] | 87.4
C-H: [CH2]OC=CC(=O)OC + [H] | 99.4
C-H: CO[C]=CC(=O)OC + [H] | 112.2
C-H: COC=[C]C(=O)OC + [H] | 114.0
C-H: [CH2]OC(=O)C=COC + [H] | 98.8

NC(CCO)CC(=O)O

C-N: [NH2] + O=C(O)C[CH]CCO | 86.4
C-C: N[CH]CC(=O)O + [CH2]CO | 84.3
C-C: [CH2]C(N)CC(=O)O + [CH2]O | 88.4
C-O: [CH2]CC(N)CC(=O)O + [OH] | 94.9
C-C: N[CH]CCO + [CH2]C(=O)O | 80.9
C-C: [CH2]C(N)CCO + O=[C]O | 93.3
C-O: NC(C[C]=O)CCO + [OH] | 108.8
N-H: [NH]C(CCO)CC(=O)O + [H] | 102.3
C-H: N[C](CCO)CC(=O)O + [H] | 93.3
C-H: NC([CH]CO)CC(=O)O + [H] | 100.7
C-H: NC(C[CH]O)CC(=O)O + [H] | 92.8
O-H: NC(CC[O])CC(=O)O + [H] | 106.1
C-H: NC([CH]C(=O)O)CCO + [H] | 94.8
O-H: NC(CCO)CC([O])=O + [H] | 109.5

N#CCCCCOO

C-C: [C]#N + [CH2]CCCOO | 123.9
C-C: [CH2]C#N + [CH2]CCOO | 85.7
C-C: [CH2]CC#N + [CH2]COO | 93.8
C-O: [CH2]CCCC#N + [O]O | 72.4
O-O: N#CCCCC[O] + [OH] | 46.2
C-H: N#C[CH]CCCOO + [H] | 93.0
C-H: N#CC[CH]CCOO + [H] | 100.2
C-H: N#CCC[CH]COO + [H] | 99.9
O-H: N#CCCCCO[O] + [H] | 87.3

C=CC=C(C)NC(C)=O

C-C: [CH]=C + [CH]=C(C)NC(C)=O | 116.1
C-C: C=CC=[C]NC(C)=O + [CH3] | 100.4
C-N: C=CC=[C]C + CC([NH])=O | 105.7
C-N: C=CC=C(C)[NH] + C[C]=O | 72.2
C-C: C=CC=C(C)N[C]=O + [CH3] | 86.3
C-H: [CH]=CC=C(C)NC(C)=O + [H] | 112.2
C-H: C=[C]C=C(C)NC(C)=O + [H] | 97.0
C-H: C=C[C]=C(C)NC(C)=O + [H] | 104.1
C-H: [CH2]C(=CC=C)NC(C)=O + [H] | 83.6
N-H: C=CC=C(C)[N]C(C)=O + [H] | 85.9
C-H: [CH2]C(=O)NC(C)=CC=C + [H] | 97.6

C=CCCOC(C)=O

C-C: [CH]=C + [CH2]COC(C)=O | 101.3
C-C: [CH2]C=C + [CH2]OC(C)=O | 74.9
C-O: [CH2]CC=C + CC([O])=O | 89.3
C-O: C=CCC[O] + C[C]=O | 100.0
C-C: C=CCCO[C]=O + [CH3] | 94.4
C-H: [CH]=CCCOC(C)=O + [H] | 111.3
C-H: C=[C]CCOC(C)=O + [H] | 108.2
C-H: C=C[CH]COC(C)=O + [H] | 86.7
C-H: C=CC[CH]OC(C)=O + [H] | 98.3
C-H: [CH2]C(=O)OCCC=C + [H] | 98.6

O=C(O)CCC(O)O

C-O: O=[C]CCC(O)O + [OH] | 110.5
C-C: O=[C]O + [CH2]CC(O)O | 94.1
C-C: [CH2]C(=O)O + [CH2]C(O)O | 88.8
C-C: [CH2]CC(=O)O + O[CH]O | 92.7
C-O: O=C(O)CC[CH]O + [OH] | 98.3
O-H: [O]C(=O)CCC(O)O + [H] | 110.5
C-H: O=C(O)[CH]CC(O)O + [H] | 94.3
C-H: O=C(O)C[CH]C(O)O + [H] | 99.3
C-H: O=C(O)CC[C](O)O + [H] | 93.9
O-H: [O]C(O)CCC(=O)O + [H] | 106.3

NCCN=CC[N+](=O)[O-]

C-N: [NH2] + [CH2]CN=CC[N+](=O)[O-] | 87.3
C-C: [CH2]N + [CH2]N=CC[N+](=O)[O-] | 71.7
C-N: [CH2]CN + [N]=CC[N+](=O)[O-] | 79.1
C-C: [CH]=NCCN + [CH2][N+](=O)[O-] | 88.6
N-H: [NH]CCN=CC[N+](=O)[O-] + [H] | 100.1
C-H: N[CH]CN=CC[N+](=O)[O-] + [H] | 91.6
C-H: NC[CH]N=CC[N+](=O)[O-] + [H] | 86.4
C-H: NCCN=[C]C[N+](=O)[O-] + [H] | 98.6
C-H: NCCN=C[CH][N+](=O)[O-] + [H] | 88.9
C-N: [CH2]C=NCCN + O=[N+][O-] | 47.8

CP(C)CC=NO

C-P: [CH3] + C[P]CC=NO | 74.3
C-P: C[P]C + [CH2]C=NO | 59.7
C-C: [CH2]P(C)C + [CH]=NO | 93.0
N-O: CP(C)CC=[N] + [OH] | 61.9
C-H: [CH2]P(C)CC=NO + [H] | 97.4
C-H: CP(C)[CH]C=NO + [H] | 85.3
C-H: CP(C)C[C]=NO + [H] | 104.0
O-H: CP(C)CC=N[O] + [H] | 84.1